Electron affinities of radicals (computed, isolated molecules, 298.15 K, machine-learned potential, ±1.8 kJ/mol)

{"radical": "[C]#CC=CCBr", "anion": "[C-]#CC=CCBr", "electron_affinity_kj_per_mol": 330}